Calculated proton affinities of CC(=O)CNS(=O)(=O)CN (isolated molecules, 298.15 K, ±0.02 eV):

| ion formed | atom | proton affinity (eV) |
| --- | --- | --- |
| CC(=O)CNS(=O)(=O)C[NH3+] | N | 9.488 |
| CC(=O)CNS(=O)(=[OH+])CN | O | 8.770 |